Calculated bond strengths (isolated molecules, 298.15 K, some bonds left out, from a machine-learned potential, ±2 kJ/mol)

CCc1cc(C(C)=O)cc(C(C)(C)C)c1:

bond: radicals formed; bond dissociation enthalpy (kJ/mol)
C-H: CCc1[c]c(C(C)=O)cc(C(C)(C)C)c1 + [H]; 468
C-H: CCc1[c]c(C(C)(C)C)cc(C(C)=O)c1 + [H]; 466
C-H: CCc1cc(C(C)=O)[c]c(C(C)(C)C)c1 + [H]; 463
C-H: [CH2]C(C)(C)c1cc(CC)cc(C(C)=O)c1 + [H]; 428
C-C: [CH2]C + CC(=O)c1c[c]cc(C(C)(C)C)c1; 428
C-H: [CH2]Cc1cc(C(C)=O)cc(C(C)(C)C)c1 + [H]; 425
C-C: CCc1c[c]cc(C(C)=O)c1 + C[C](C)C; 413
C-C: CCc1c[c]cc(C(C)(C)C)c1 + C[C]=O; 410
C-H: [CH2]C(=O)c1cc(CC)cc(C(C)(C)C)c1 + [H]; 404
C-H: C[CH]c1cc(C(C)=O)cc(C(C)(C)C)c1 + [H]; 366
C-C: CCc1cc([C]=O)cc(C(C)(C)C)c1 + [CH3]; 354
C-C: [CH3] + [CH2]c1cc(C(C)=O)cc(C(C)(C)C)c1; 324
C-C: CCc1cc([C](C)C)cc(C(C)=O)c1 + [CH3]; 319

CCc1cc(C(C)=O)cc(N(C)C)c1:

C-H: CCc1[c]c(C(C)=O)cc(N(C)C)c1 + [H]; 472
C-H: CCc1[c]c(N(C)C)cc(C(C)=O)c1 + [H]; 465
C-H: CCc1cc(C(C)=O)[c]c(N(C)C)c1 + [H]; 465
C-C: [CH2]C + CC(=O)c1c[c]cc(N(C)C)c1; 427
C-C: CCc1c[c]cc(N(C)C)c1 + C[C]=O; 411
C-H: [CH2]C(=O)c1cc(CC)cc(N(C)C)c1 + [H]; 404
C-N: CCc1c[c]cc(C(C)=O)c1 + C[N]C; 398
C-H: [CH2]N(C)c1cc(CC)cc(C(C)=O)c1 + [H]; 377
C-H: C[CH]c1cc(C(C)=O)cc(N(C)C)c1 + [H]; 368
C-C: CCc1cc([C]=O)cc(N(C)C)c1 + [CH3]; 355
C-C: [CH3] + [CH2]c1cc(C(C)=O)cc(N(C)C)c1; 326
C-N: CCc1cc([N]C)cc(C(C)=O)c1 + [CH3]; 294

CCc1cc(C(N)=O)cc(-c2ccccc2)c1:

C-C: CCc1c[c]cc(C(N)=O)c1 + [c]1ccccc1; 495
C-H: CCc1cc(C(N)=O)cc(-c2cc[c]cc2)c1 + [H]; 473
C-H: CCc1cc(C(N)=O)cc(-c2c[c]ccc2)c1 + [H]; 471
C-H: CCc1[c]c(-c2ccccc2)cc(C(N)=O)c1 + [H]; 471
C-H: CCc1cc(C(N)=O)cc(-c2[c]cccc2)c1 + [H]; 471
C-H: CCc1[c]c(C(N)=O)cc(-c2ccccc2)c1 + [H]; 465
C-H: CCc1cc(C(N)=O)[c]c(-c2ccccc2)c1 + [H]; 465
N-H: CCc1cc(C([NH])=O)cc(-c2ccccc2)c1 + [H]; 462
C-C: [CH2]C + NC(=O)c1c[c]cc(-c2ccccc2)c1; 430
C-H: [CH2]Cc1cc(C(N)=O)cc(-c2ccccc2)c1 + [H]; 426
C-C: CCc1c[c]cc(-c2ccccc2)c1 + N[C]=O; 421
C-N: CCc1cc([C]=O)cc(-c2ccccc2)c1 + [NH2]; 410
C-H: C[CH]c1cc(C(N)=O)cc(-c2ccccc2)c1 + [H]; 367
C-C: [CH3] + [CH2]c1cc(C(N)=O)cc(-c2ccccc2)c1; 327

CCc1cc(C)cc(Cc2ccccc2)c1:

C-H: CCc1[c]c(Cc2ccccc2)cc(C)c1 + [H]; 472
C-H: CCc1cc(C)cc(Cc2cc[c]cc2)c1 + [H]; 472
C-H: CCc1[c]c(C)cc(Cc2ccccc2)c1 + [H]; 471
C-H: CCc1cc(C)[c]c(Cc2ccccc2)c1 + [H]; 471
C-H: CCc1cc(C)cc(Cc2[c]cccc2)c1 + [H]; 471
C-H: CCc1cc(C)cc(Cc2c[c]ccc2)c1 + [H]; 470
C-C: CCc1c[c]cc(Cc2ccccc2)c1 + [CH3]; 431
C-C: [CH2]C + Cc1c[c]cc(Cc2ccccc2)c1; 427
C-H: [CH2]Cc1cc(C)cc(Cc2ccccc2)c1 + [H]; 426
C-C: CCc1c[c]cc(C)c1 + [CH2]c1ccccc1; 379
C-C: [CH2]c1cc(C)cc(CC)c1 + [c]1ccccc1; 379
C-H: [CH2]c1cc(CC)cc(Cc2ccccc2)c1 + [H]; 374
C-H: C[CH]c1cc(C)cc(Cc2ccccc2)c1 + [H]; 365
C-H: CCc1cc(C)cc([CH]c2ccccc2)c1 + [H]; 347
C-C: [CH3] + [CH2]c1cc(C)cc(Cc2ccccc2)c1; 323

CCc1cc(CC)cc(C2CC2)c1:

C-H: CCc1[c]c(CC)cc(C2CC2)c1 + [H]; 472
C-C: CCc1c[c]cc(CC)c1 + [CH]1CC1; 470
C-H: CCc1[c]c(C2CC2)cc(CC)c1 + [H]; 469
C-H: CCc1cc(CC)cc(C2[CH]C2)c1 + [H]; 452
C-C: [CH2]C + CCc1c[c]cc(C2CC2)c1; 426
C-H: [CH2]Cc1cc(CC)cc(C2CC2)c1 + [H]; 425
C-H: CCc1cc(CC)cc([C]2CC2)c1 + [H]; 408
C-H: C[CH]c1cc(CC)cc(C2CC2)c1 + [H]; 369
C-C: [CH3] + [CH2]c1cc(CC)cc(C2CC2)c1; 324

CCc1cc(CO)cc(C(C)C)c1:

C-H: CCc1[c]c(CO)cc(C(C)C)c1 + [H]; 472
C-H: CCc1cc(CO)[c]c(C(C)C)c1 + [H]; 470
C-H: CCc1[c]c(C(C)C)cc(CO)c1 + [H]; 469
O-H: CCc1cc(C[O])cc(C(C)C)c1 + [H]; 439
C-H: [CH2]Cc1cc(CO)cc(C(C)C)c1 + [H]; 427
C-C: [CH2]C + CC(C)c1c[c]cc(CO)c1; 427
C-H: [CH2]C(C)c1cc(CC)cc(CO)c1 + [H]; 425
C-C: CCc1c[c]cc(CO)c1 + C[CH]C; 421
C-C: CCc1c[c]cc(C(C)C)c1 + [CH2]O; 414
C-H: C[CH]c1cc(CO)cc(C(C)C)c1 + [H]; 366
C-H: CCc1cc(CO)cc([C](C)C)c1 + [H]; 363
C-H: CCc1cc([CH]O)cc(C(C)C)c1 + [H]; 350
C-O: [CH2]c1cc(CC)cc(C(C)C)c1 + [OH]; 341
C-C: [CH3] + [CH2]c1cc(CO)cc(C(C)C)c1; 323
C-C: C[CH]c1cc(CC)cc(CO)c1 + [CH3]; 320

CCc1cc(Cl)cc(C#N)c1:

C-C: CCc1c[c]cc(Cl)c1 + [C]#N; 556
C-H: CCc1cc(Cl)[c]c(C#N)c1 + [H]; 488
C-H: CCc1[c]c(C#N)cc(Cl)c1 + [H]; 481
C-H: CCc1[c]c(Cl)cc(C#N)c1 + [H]; 480
C-C: [CH2]C + N#Cc1c[c]cc(Cl)c1; 434
C-H: [CH2]Cc1cc(Cl)cc(C#N)c1 + [H]; 427
C-Cl: CCc1c[c]cc(C#N)c1 + [Cl]; 403
C-H: C[CH]c1cc(Cl)cc(C#N)c1 + [H]; 366
C-C: [CH3] + [CH2]c1cc(Cl)cc(C#N)c1; 328

CCc1cc(Cl)cc(C(=O)OC)c1:

C-H: CCc1cc(Cl)[c]c(C(=O)OC)c1 + [H]; 484
C-H: CCc1[c]c(Cl)cc(C(=O)OC)c1 + [H]; 479
C-H: CCc1[c]c(C(=O)OC)cc(Cl)c1 + [H]; 478
C-C: CCc1c[c]cc(Cl)c1 + CO[C]=O; 450
C-C: [CH2]C + COC(=O)c1c[c]cc(Cl)c1; 432
C-H: [CH2]Cc1cc(Cl)cc(C(=O)OC)c1 + [H]; 427
C-O: CCc1cc(Cl)cc([C]=O)c1 + C[O]; 422
C-H: [CH2]OC(=O)c1cc(Cl)cc(CC)c1 + [H]; 415
C-Cl: CCc1c[c]cc(C(=O)OC)c1 + [Cl]; 405
C-O: CCc1cc(Cl)cc(C([O])=O)c1 + [CH3]; 368
C-H: C[CH]c1cc(Cl)cc(C(=O)OC)c1 + [H]; 367
C-C: [CH3] + [CH2]c1cc(Cl)cc(C(=O)OC)c1; 327